**Conformers, computed (gas phase, atoms numbered as in the SMILES, hydrogens last, ±0.1 kcal/mol)**

CC(C)c1ccncc1C(N)=O

| conformer | shape | relative energy (kcal/mol) |
| --- | --- | --- |
| 1 | C1-C2-C4-C5 42°; C8-C9-C10-N11 -42°; C9-C10-N11-H23 -176° | 0.00 |
| 2 | C1-C2-C4-C5 -99°; C8-C9-C10-N11 -55°; C9-C10-N11-H23 -12° | 1.59 |
| 3 | C1-C2-C4-C5 -139°; C8-C9-C10-N11 -104°; C9-C10-N11-H23 14° | 3.93 |

COC/C=N/CC(=O)O

| conformer | shape | relative energy (kcal/mol) |
| --- | --- | --- |
| 1 | C1-O2-C3-C4 -176°; O2-C3-C4-N5 -144°; C4-N5-C6-C7 -142°; N5-C6-C7-O8 167°; C6-C7-O9-H18 3°; hydrogen bond O9-H···N5 1.97 Å | 0.00 |
| 2 | C1-O2-C3-C4 72°; O2-C3-C4-N5 -136°; C4-N5-C6-C7 -141°; N5-C6-C7-O8 166°; C6-C7-O9-H18 3°; hydrogen bond O9-H···N5 1.97 Å | 0.10 |
| 3 | C1-O2-C3-C4 70°; O2-C3-C4-N5 -125°; C4-N5-C6-C7 -98°; N5-C6-C7-O8 27°; C6-C7-O9-H18 -176° | 0.55 |
| 4 | C1-O2-C3-C4 78°; O2-C3-C4-N5 -1°; C4-N5-C6-C7 -138°; N5-C6-C7-O8 168°; C6-C7-O9-H18 3°; hydrogen bond O9-H···N5 1.96 Å | 0.83 |

18
COC/C=N/CC(=O)O conformer 1, 0.00 kcal/mol
C 1.382 1.209 -3.018
O 1.230 0.337 -1.919
C 0.519 0.948 -0.871
C 0.492 -0.006 0.278
N -0.521 -0.097 1.034
C -0.446 -1.009 2.160
C -1.778 -1.710 2.379
O -1.894 -2.667 3.090
O -2.814 -1.154 1.740
H 1.945 0.675 -3.776
H 0.411 1.501 -3.426
H 1.928 2.111 -2.727
H 1.025 1.871 -0.556
H -0.503 1.204 -1.165
H 1.398 -0.596 0.435
H 0.335 -1.765 2.065
H -0.254 -0.431 3.066
H -2.454 -0.421 1.212

18
COC/C=N/CC(=O)O conformer 2, 0.10 kcal/mol
C -1.207 2.239 -1.013
O -1.568 2.132 0.351
C -1.575 0.795 0.789
C -0.183 0.249 0.909
N 0.120 -0.908 0.490
C 1.488 -1.359 0.662
C 1.958 -2.133 -0.560
O 3.112 -2.384 -0.761
O 0.977 -2.537 -1.376
H -1.245 3.293 -1.270
H -0.197 1.862 -1.196
H -1.906 1.684 -1.644
H -2.043 0.798 1.774
H -2.159 0.152 0.124
H 0.554 0.909 1.379
H 2.198 -0.552 0.856
H 1.527 -2.057 1.500
H 0.148 -2.183 -1.014

18
COC/C=N/CC(=O)O conformer 3, 0.55 kcal/mol
C 2.367 0.025 1.019
O 1.995 1.394 1.038
C 1.249 1.750 -0.105
C -0.116 1.131 -0.064
N -0.541 0.403 -1.010
C -1.845 -0.194 -0.828
C -1.699 -1.620 -0.346
O -0.769 -2.054 0.277
O -2.784 -2.353 -0.662
H 2.946 -0.152 1.920
H 1.497 -0.634 1.007
H 2.983 -0.193 0.143
H 1.164 2.836 -0.086
H 1.751 1.443 -1.027
H -0.703 1.317 0.843
H -2.458 0.322 -0.077
H -2.392 -0.195 -1.767
H -2.645 -3.226 -0.275

18
COC/C=N/CC(=O)O conformer 4, 0.83 kcal/mol
C -0.166 -1.505 2.122
O -0.813 -0.248 2.049
C 0.066 0.803 1.793
C 0.503 0.936 0.362
N 0.117 0.146 -0.548
C 0.562 0.393 -1.905
C -0.582 0.181 -2.888
O -0.514 0.518 -4.035
O -1.654 -0.434 -2.376
H 0.279 -1.780 1.165
H 0.609 -1.493 2.894
H -0.926 -2.232 2.389
H 0.965 0.736 2.422
H -0.445 1.728 2.069
H 1.172 1.777 0.151
H 1.327 -0.340 -2.167
H 0.974 1.391 -2.065
H -1.473 -0.577 -1.431

COC/C=N\CC(=O)O

| conformer | shape | relative energy (kcal/mol) |
| --- | --- | --- |
| 1 | C1-O2-C3-C4 76°; O2-C3-C4-N5 -173°; C4-N5-C6-C7 180°; N5-C6-C7-O8 -180°; C6-C7-O9-H18 0°; hydrogen bond O9-H···N5 1.92 Å | 0.00 |
| 2 | C1-O2-C3-C4 -177°; O2-C3-C4-N5 57°; C4-N5-C6-C7 160°; N5-C6-C7-O8 -171°; C6-C7-O9-H18 -3°; hydrogen bond O9-H···N5 1.93 Å | 0.66 |
| 3 | C1-O2-C3-C4 170°; O2-C3-C4-N5 -25°; C4-N5-C6-C7 -56°; N5-C6-C7-O8 -5°; C6-C7-O9-H18 177° | 1.28 |
| 4 | C1-O2-C3-C4 73°; O2-C3-C4-N5 -155°; C4-N5-C6-C7 81°; N5-C6-C7-O8 -25°; C6-C7-O9-H18 177° | 1.68 |

18
COC/C=N\CC(=O)O conformer 1, 0.00 kcal/mol
C -1.597 1.642 2.058
O -0.325 2.022 1.572
C 0.314 0.968 0.902
C -0.262 0.745 -0.472
N 0.015 -0.212 -1.259
C 0.962 -1.224 -0.819
C 1.158 -2.283 -1.895
O 1.893 -3.218 -1.743
O 0.449 -2.085 -3.008
H -2.258 1.318 1.249
H -2.028 2.512 2.541
H -1.507 0.829 2.784
H 0.268 0.042 1.488
H 1.368 1.241 0.805
H -0.960 1.503 -0.821
H 0.622 -1.739 0.083
H 1.943 -0.798 -0.601
H -0.056 -1.264 -2.864

18
COC/C=N\CC(=O)O conformer 2, 0.66 kcal/mol
C 1.784 -1.928 -0.938
O 0.682 -1.450 -0.196
C -0.360 -1.028 -1.041
C -1.473 -0.462 -0.198
N -1.364 0.490 0.635
C -0.084 1.149 0.824
C -0.283 2.521 1.449
O 0.610 3.315 1.550
O -1.520 2.761 1.896
H 1.500 -2.783 -1.558
H 2.541 -2.236 -0.225
H 2.191 -1.143 -1.583
H -0.735 -1.864 -1.639
H -0.003 -0.256 -1.738
H -2.461 -0.899 -0.312
H 0.487 1.274 -0.097
H 0.534 0.565 1.505
H -2.047 1.975 1.666

18
COC/C=N\CC(=O)O conformer 3, 1.28 kcal/mol
C 0.149 1.306 -1.805
O -0.118 0.111 -1.105
C 1.065 -0.597 -0.834
C 0.832 -1.748 0.106
N -0.064 -1.943 0.983
C -1.095 -0.953 1.230
C -0.578 0.418 1.583
O 0.568 0.736 1.758
O -1.602 1.285 1.726
H -0.805 1.791 -1.990
H 0.787 1.967 -1.211
H 0.642 1.102 -2.760
H 1.816 0.061 -0.377
H 1.490 -0.992 -1.765
H 1.580 -2.535 0.015
H -1.695 -1.290 2.076
H -1.765 -0.843 0.379
H -1.207 2.124 1.991

18
COC/C=N\CC(=O)O conformer 4, 1.68 kcal/mol
C -2.223 0.568 -1.164
O -2.068 1.273 0.055
C -0.899 0.879 0.730
C 0.329 1.422 0.036
N 1.519 0.978 0.039
C 1.793 -0.249 0.762
C 1.420 -1.473 -0.046
O 0.602 -1.516 -0.924
O 2.105 -2.552 0.377
H -2.316 -0.506 -0.982
H -3.128 0.942 -1.632
H -1.373 0.727 -1.832
H -0.959 1.311 1.731
H -0.859 -0.209 0.821
H 0.148 2.339 -0.524
H 1.262 -0.332 1.716
H 2.856 -0.303 0.983
H 1.789 -3.299 -0.147

CN([C@H]1[C@H](/C=N/O)[C@H]1P(C)C)[C@@H]1CCCCCS1

| conformer | shape | relative energy (kcal/mol) |
| --- | --- | --- |
| 1 | C1-N2-C3-C4 68°; C3-C4-C5-N6 -71°; C5-N6-O7-H25 179°; C4-C8-P9-C10 -172°; C1-N2-C12-C13 -167° | 0.00 |
| 2 | C1-N2-C3-C4 -155°; C3-C4-C5-N6 -72°; C5-N6-O7-H25 179°; C4-C8-P9-C10 177°; C1-N2-C12-C13 59° | 0.89 |
| 3 | C1-N2-C3-C4 65°; C3-C4-C5-N6 -72°; C5-N6-O7-H25 179°; C4-C8-P9-C10 -74°; C1-N2-C12-C13 -168° | 0.93 |
| 4 | C1-N2-C3-C4 83°; C3-C4-C5-N6 -60°; C5-N6-O7-H25 179°; C4-C8-P9-C10 17°; C1-N2-C12-C13 59° | 1.35 |
| 5 | C1-N2-C3-C4 -145°; C3-C4-C5-N6 -7°; C5-N6-O7-H25 -179°; C4-C8-P9-C10 24°; C1-N2-C12-C13 -174° | 1.91 |